Computed geometry (isolated molecules, Å, at the energy minimum):

18
C7H7NOS2
C -1.3867 -0.7230 0.6666
S 0.3341 -0.2378 -4.0257
H -0.8202 1.2466 -2.5496
H 0.3784 -1.5453 -3.7383
H -0.4639 1.4456 2.3007
C -0.0196 -0.2893 1.1059
C -0.5828 0.1841 -2.6178
C 1.6873 0.9503 2.0864
H 2.1296 1.7377 2.6761
N -0.9439 -0.6599 -1.7351
C 2.4143 -0.0165 1.4534
H -2.1271 -0.3780 1.3839
H -1.4407 -1.8088 0.5889
C 0.2890 0.7925 1.8849
S 1.4061 -1.1128 0.6101
O -2.6048 0.6879 -0.8480
H 3.4831 -0.1434 1.4394
C -1.7322 -0.1299 -0.6819

Structure: O=C(Cc1cccs1)/N=C/S

18
C7H7NOS2
H -0.9408 2.4047 2.2015
C -0.2212 1.8146 1.6560
C 0.8774 2.3458 1.0447
C 0.3672 -1.6764 -1.0822
H 1.9939 -1.7878 0.2748
C -0.3007 0.4038 1.4963
H -1.0947 -0.2112 1.8934
H 0.0421 0.5318 -2.2486
C 0.9395 -1.5238 0.3151
O 1.0514 -1.7627 -2.0749
S -1.2816 0.7396 -2.2590
S 1.8174 1.1374 0.2780
N -1.0317 -1.7419 -1.1076
C 0.7402 -0.1101 0.7732
H -2.8246 -0.9337 -1.5883
H 1.1920 3.3751 1.0177
C -1.7458 -0.8073 -1.5843
H 0.4199 -2.1979 0.9943

Structure: O=C(Cc1cccs1)/N=C\S

30
C12H16O2
H 0.2113 -4.2777 -3.1531
H 1.9974 -1.3325 0.9096
H -1.1716 -3.5392 -1.3631
O 0.0957 -2.3314 -2.4565
C 0.0213 -1.8336 0.3379
H -0.7167 4.9943 1.5223
C 1.2074 -0.8950 0.3013
H -0.6008 -3.1260 -4.2380
C 0.0455 1.8816 2.6168
H 1.1613 -3.0488 -4.0164
C 0.4345 2.8332 0.4583
C -1.1330 -1.5311 -0.5983
C 0.4255 0.6346 2.1392
C 0.8201 0.4706 0.8108
H -0.2595 1.9873 3.6501
H 0.4384 3.6865 -0.2080
H 0.5334 4.8555 2.7526
C 0.2163 -3.2477 -3.5202
H 1.5449 -0.8253 -0.7337
C -1.1133 -2.5159 -1.7496
H 1.1111 1.4754 -1.0593
H -1.9677 -2.3478 -2.4148
C -0.3320 4.3558 2.3156
H -1.0928 4.2758 3.0903
H 0.4130 -0.2230 2.8004
H -2.0632 -1.6499 -0.0441
C 0.0463 3.0021 1.7852
C 0.8148 1.5847 -0.0236
H -1.0732 -0.5133 -0.9814
O -0.0142 -2.7990 1.0694

Structure: COCCC(=O)Cc1ccc(C)cc1

24
C9H14O
C 1.9226 1.2304 -1.5525
C -0.8049 -1.4530 0.7063
H 0.8789 -2.3275 -0.3866
H 1.0538 0.4536 0.8300
C 0.7060 -1.6175 0.4234
C -0.0832 0.1419 -0.9607
H 0.1830 2.2729 -0.7203
H -2.6306 0.8529 1.2763
H 1.2520 -1.9518 1.3050
C 1.0588 -0.2213 -0.0398
H -1.9621 -1.1003 2.5698
H 2.5017 2.0593 -1.1431
H -0.0239 1.8022 -2.4115
H 2.2402 1.0575 -2.5794
O 2.2170 0.0281 -0.8072
H -1.3474 -2.3890 0.5950
C -1.3140 -0.2266 -0.1574
C 0.3929 1.4948 -1.4548
H -0.0196 -0.5669 -1.7946
H -2.1963 -0.4066 -0.7670
H -0.9716 1.4496 1.2741
C -1.1535 -0.6586 1.9912
H -0.3090 -0.4865 2.6585
C -1.5907 0.5625 1.1453

Structure: C1C[C@@H]2[C@@H]3CC[C@@H]3C[C@H]2O1

24
C9H14O
O -2.2058 -1.1625 -0.5649
H -3.2607 0.3086 -1.5879
H 1.3631 -0.1865 -1.2013
C 1.3539 -0.6270 -0.1979
C -0.7762 0.3353 0.4473
H 0.4847 -2.5126 -1.0342
H 3.5999 -0.2723 -0.2706
C 0.3228 -1.7703 -0.2558
H -0.6097 -0.3908 -1.5593
C 2.0617 1.2041 0.5796
H 2.1075 1.7804 -0.3434
C 0.7388 0.4059 0.7328
H -1.2234 -0.0701 1.3595
H -1.4830 1.7707 -1.0262
H -3.7115 0.0578 0.1083
H -2.2940 1.9312 0.5386
H 0.8373 -0.0170 1.7374
C 2.7297 -0.2060 0.3776
C -0.8407 -0.8105 -0.5676
C -2.8752 0.1235 -0.5846
H 2.3924 1.8113 1.4187
H 2.9427 -0.6644 1.3424
C -1.8483 1.2240 -0.1572
H 0.1940 -2.2629 0.7087

Structure: C1C[C@@H]2[C@@H]3CC[C@H]3C[C@H]2O1

44
C16H20F2N2O4
H -0.2508 -3.7982 3.2872
C -1.0430 -2.7663 0.8008
C 1.7916 5.1947 -1.7172
H 0.9697 -4.3136 2.1214
H -0.0187 -4.6105 0.2056
C -0.0234 1.4041 -1.0657
H 1.3556 -3.0857 3.3105
H -1.7559 0.8357 -2.8828
H 0.1056 3.9353 -3.2996
C 2.7334 5.7650 -0.6873
H -0.2322 -1.5093 2.2972
H 1.0559 1.3073 0.7758
C 0.2982 3.3494 -2.4109
O -0.6255 0.1480 -0.9755
H -1.8995 -1.8678 -0.9992
C -1.8061 -1.6151 0.0530
H 3.0998 6.7223 -1.0425
H 2.1391 3.5009 0.4408
C 1.1760 3.8572 -1.4573
O 1.5332 5.8076 -2.7337
C 0.5660 -3.4529 2.6560
N -1.1405 1.5630 -3.2032
F 0.1051 -3.2337 -1.2213
C -0.6190 -3.8085 -0.2224
H -2.2187 -4.4063 1.7270
H 1.8977 -2.6863 0.4571
F -1.7020 -4.3745 -0.8136
H -3.0674 -1.0195 1.5085
O -3.3963 -2.8987 1.0473
H -2.1288 -2.8945 2.6715
H 3.5713 5.0902 -0.5152
C 1.3803 -1.8554 0.9357
H 2.0738 -1.3955 1.6395
O -1.2909 0.4439 1.1699
C -0.3176 2.1140 -2.2354
C 0.1440 -2.3395 1.6943
C 1.4588 3.1218 -0.3066
C -1.2140 -0.2315 0.1807
C -2.1946 -3.3203 1.6646
C 0.8563 1.8852 -0.1124
N -3.1476 -1.5586 0.6440
H 1.1544 -1.1311 0.1570
H 2.2176 5.8993 0.2635
H -1.5907 2.2286 -3.8068

Structure: CC(=O)c1ccc(OC(=O)[C@@H]2NOC[C@@]2(C(C)C)C(F)F)c(N)c1